# Electron affinities of radicals (computed, gas phase, 298.15 K, from a machine-learned potential, ±0.5 kcal/mol)

radical: anion; electron affinity (kcal/mol)
- CC1C[CH]C(=O)C(N(C)C)C1: CC1C[CH-]C(=O)C(N(C)C)C1; 41.4
- CC1CCC(=O)[C](N(C)C)C1: CC1CCC(=O)[C-](N(C)C)C1; 29.5
- CC1C[CH]C(=O)C(N)C1: CC1C[CH-]C(=O)C(N)C1; 42.8
- CC1CCC(=O)[C](N)C1: CC1CCC(=O)[C-](N)C1; 23.8
- CC1CCC(=O)C([NH])C1: CC1CCC(=O)C([NH-])C1; 32.2
- CC1C[CH]C(=O)C(S)C1: CC1C[CH-]C(=O)C(S)C1; 45.6
- CC1CCC(=O)[C](S)C1: CC1CCC(=O)[C-](S)C1; 37.8
- CC1CCC(=O)C([S])C1: CC1CCC(=O)C([S-])C1; 59.3
- CC1C[CH]C(=O)C([N+](=O)[O-])C1: CC1C[CH-]C(=O)C([N+](=O)[O-])C1; 52.8
- CC[C]1CC(Br)CCC1=O: CC[C-]1CC(Br)CCC1=O; 44.5
- CCC1CC(Br)C[CH]C1=O: CCC1CC(Br)C[CH-]C1=O; 47.4
- CC[C]1CC(C(=O)O)CCC1=O: CC[C-]1CC(C(=O)O)CCC1=O; 40.4
- CCC1C[C](C(=O)O)CCC1=O: CCC1C[C-](C(=O)O)CCC1=O; 45.3
- CCC1CC(C([O])=O)CCC1=O: CCC1CC(C(=O)[O-])CCC1=O; 87.3
- CCC1CC(C(=O)O)C[CH]C1=O: CCC1CC(C(=O)O)C[CH-]C1=O; 44.4
- CC[C]1CC(C(C)C)CCC1=O: CC[C-]1CC(C(C)C)CCC1=O; 36.0
- CCC1CC(C(C)C)C[CH]C1=O: CCC1CC(C(C)C)C[CH-]C1=O; 38.3
- CC[C]1CC(C(F)(F)F)CCC1=O: CC[C-]1CC(C(F)(F)F)CCC1=O; 43.3
- CCC1CC(C(F)(F)F)C[CH]C1=O: CCC1CC(C(F)(F)F)C[CH-]C1=O; 46.3